Conformers, calculated (isolated molecules, atoms numbered as in the SMILES, hydrogens last, ±0.4 kJ/mol)

O=CN(CF)Cc1ccco1

conformer: shape, ΔE (kJ/mol)
1: O1-C2-N3-C4 178°; C2-N3-C4-F5 -99°; C2-N3-C6-C7 -98°; N3-C6-C7-C8 103°, 0.00
2: O1-C2-N3-C4 173°; C2-N3-C4-F5 -95°; C2-N3-C6-C7 -132°; N3-C6-C7-C8 -114°, 0.26
3: O1-C2-N3-C4 170°; C2-N3-C4-F5 -86°; C2-N3-C6-C7 87°; N3-C6-C7-C8 -87°, 4.18
4: O1-C2-N3-C4 -176°; C2-N3-C4-F5 89°; C2-N3-C6-C7 -117°; N3-C6-C7-C8 -113°, 6.59

C=CCOC(=O)c1cccc(OC)c1

1: C1-C2-C3-O4 -117°; C2-C3-O4-C5 -80°; C3-O4-C5-O6 0°; O4-C5-C7-C8 -1°; C10-C11-O12-C13 180°, 0.00
2: C1-C2-C3-O4 -123°; C2-C3-O4-C5 -177°; C3-O4-C5-O6 0°; O4-C5-C7-C8 1°; C10-C11-O12-C13 -180°, 0.38
3: C1-C2-C3-O4 0°; C2-C3-O4-C5 179°; C3-O4-C5-O6 0°; O4-C5-C7-C8 0°; C10-C11-O12-C13 -180°, 0.69
4: C1-C2-C3-O4 -123°; C2-C3-O4-C5 -177°; C3-O4-C5-O6 0°; O4-C5-C7-C8 -179°; C10-C11-O12-C13 -180°, 1.68
5: C1-C2-C3-O4 0°; C2-C3-O4-C5 180°; C3-O4-C5-O6 0°; O4-C5-C7-C8 -180°; C10-C11-O12-C13 -180°, 2.03

COC/C=N/CC(N)=O

1: C1-O2-C3-C4 -71°; O2-C3-C4-N5 132°; C4-N5-C6-C7 135°; N5-C6-C7-N8 14°; C6-C7-N8-H18 0°, 0.00
2: C1-O2-C3-C4 -72°; O2-C3-C4-N5 130°; C4-N5-C6-C7 131°; N5-C6-C7-N8 17°; C6-C7-N8-H18 178°, 0.08
3: C1-O2-C3-C4 -177°; O2-C3-C4-N5 -137°; C4-N5-C6-C7 -133°; N5-C6-C7-N8 -14°; C6-C7-N8-H18 -179°, 0.15
4: C1-O2-C3-C4 -178°; O2-C3-C4-N5 -138°; C4-N5-C6-C7 135°; N5-C6-C7-N8 14°; C6-C7-N8-H18 0°, 0.41
5: C1-O2-C3-C4 78°; O2-C3-C4-N5 -3°; C4-N5-C6-C7 -133°; N5-C6-C7-N8 -13°; C6-C7-N8-H18 4°, 2.96

COC/C=N\CC(N)=O

1: C1-O2-C3-C4 -180°; O2-C3-C4-N5 -180°; C4-N5-C6-C7 -178°; N5-C6-C7-N8 0°; C6-C7-N8-H18 -1°, 0.00
2: C1-O2-C3-C4 76°; O2-C3-C4-N5 -171°; C4-N5-C6-C7 -179°; N5-C6-C7-N8 -1°; C6-C7-N8-H18 1°, 3.95

NC(=O)c1cccc(C(=O)NCC(=O)O)c1

1: H17-N1-C2-O3 -165°; N1-C2-C4-C5 -167°; C7-C8-C9-O10 -166°; C8-C9-N11-C12 178°; C9-N11-C12-C13 -172°, 0.00
2: H17-N1-C2-O3 -160°; N1-C2-C4-C5 18°; C7-C8-C9-O10 -17°; C8-C9-N11-C12 -178°; C9-N11-C12-C13 172°, 1.44
3: H17-N1-C2-O3 160°; N1-C2-C4-C5 -20°; C7-C8-C9-O10 -16°; C8-C9-N11-C12 -178°; C9-N11-C12-C13 169°, 1.49
4: H17-N1-C2-O3 9°; N1-C2-C4-C5 162°; C7-C8-C9-O10 17°; C8-C9-N11-C12 177°; C9-N11-C12-C13 -171°, 2.76
5: H17-N1-C2-O3 10°; N1-C2-C4-C5 -24°; C7-C8-C9-O10 157°; C8-C9-N11-C12 -177°; C9-N11-C12-C13 174°, 5.70

c1ccc(Cc2cccc3ccccc23)cc1 (1-benzylnaphthalene)

1: C3-C4-C5-C6 -144°; C4-C5-C6-C7 -110°, 0.00
2: C3-C4-C5-C6 138°; C4-C5-C6-C7 111°, 0.21
3: C3-C4-C5-C6 -90°; C4-C5-C6-C7 0°, 2.13
4: C3-C4-C5-C6 -56°; C4-C5-C6-C7 -83°, 6.29